**Effects of one substituent, computed (isolated molecules, 298.15 K, ±0.02 eV)**

**Bond dissociation enthalpy**

substituent: molecule; product; bond dissociation enthalpy (eV)
formyl: [N-]=[N+]=Nc1cccc(CC=O)c1; [N-]=[N+]=Nc1cccc([CH]C=O)c1 + [H]; 3.574
cyano: N#CCc1cccc(N=[N+]=[N-])c1; N#C[CH]c1cccc(N=[N+]=[N-])c1 + [H]; 3.588
carboxy: [N-]=[N+]=Nc1cccc(CC(=O)O)c1; [N-]=[N+]=Nc1cccc([CH]C(=O)O)c1 + [H]; 3.662
mercapto: [N-]=[N+]=Nc1cccc(CS)c1; [N-]=[N+]=Nc1cccc([CH]S)c1 + [H]; 3.663
nitro: [N-]=[N+]=Nc1cccc(C[N+](=O)[O-])c1; [N-]=[N+]=Nc1cccc([CH][N+](=O)[O-])c1 + [H]; 3.838
isopropyl: CC(C)Cc1cccc(N=[N+]=[N-])c1; CC(C)[CH]c1cccc(N=[N+]=[N-])c1 + [H]; 3.850
H: Cc1cccc(N=[N+]=[N-])c1; [CH2]c1cccc(N=[N+]=[N-])c1 + [H]; 3.891
tert-butyl: CC(C)(C)Cc1cccc(N=[N+]=[N-])c1; CC(C)(C)[CH]c1cccc(N=[N+]=[N-])c1 + [H]; 3.961

nitro: COCC(=O)c1cccc([N+](=O)[O-])c1; CO[CH]C(=O)c1cccc([N+](=O)[O-])c1 + [H]; 3.620
cyano: COCC(=O)c1cccc(C#N)c1; CO[CH]C(=O)c1cccc(C#N)c1 + [H]; 3.624
trifluoromethyl: COCC(=O)c1cccc(C(F)(F)F)c1; CO[CH]C(=O)c1cccc(C(F)(F)F)c1 + [H]; 3.630
acetoxy: COCC(=O)c1cccc(OC(C)=O)c1; CO[CH]C(=O)c1cccc(OC(C)=O)c1 + [H]; 3.632
cyclopropyl: COCC(=O)c1cccc(C2CC2)c1; CO[CH]C(=O)c1cccc(C2CC2)c1 + [H]; 3.633
hydroxy: COCC(=O)c1cccc(O)c1; CO[CH]C(=O)c1cccc(O)c1 + [H]; 3.636
methylsulfonyl: COCC(=O)c1cccc(S(C)(=O)=O)c1; CO[CH]C(=O)c1cccc(S(C)(=O)=O)c1 + [H]; 3.639
methylthio: COCC(=O)c1cccc(SC)c1; CO[CH]C(=O)c1cccc(SC)c1 + [H]; 3.640
dimethylamino: COCC(=O)c1cccc(N(C)C)c1; CO[CH]C(=O)c1cccc(N(C)C)c1 + [H]; 3.641
methoxy: COCC(=O)c1cccc(OC)c1; CO[CH]C(=O)c1cccc(OC)c1 + [H]; 3.642
aminomethyl: COCC(=O)c1cccc(CN)c1; CO[CH]C(=O)c1cccc(CN)c1 + [H]; 3.643
methyl: COCC(=O)c1cccc(C)c1; CO[CH]C(=O)c1cccc(C)c1 + [H]; 3.644
carboxy: COCC(=O)c1cccc(C(=O)O)c1; CO[CH]C(=O)c1cccc(C(=O)O)c1 + [H]; 3.646
hydroxymethyl: COCC(=O)c1cccc(CO)c1; CO[CH]C(=O)c1cccc(CO)c1 + [H]; 3.649
phenyl: COCC(=O)c1cccc(-c2ccccc2)c1; CO[CH]C(=O)c1cccc(-c2ccccc2)c1 + [H]; 3.649
ethyl: CCc1cccc(C(=O)COC)c1; CCc1cccc(C(=O)[CH]OC)c1 + [H]; 3.652
methoxycarbonyl: COCC(=O)c1cccc(C(=O)OC)c1; CO[CH]C(=O)c1cccc(C(=O)OC)c1 + [H]; 3.653
isopropyl: COCC(=O)c1cccc(C(C)C)c1; CO[CH]C(=O)c1cccc(C(C)C)c1 + [H]; 3.653
benzyl: COCC(=O)c1cccc(Cc2ccccc2)c1; CO[CH]C(=O)c1cccc(Cc2ccccc2)c1 + [H]; 3.655
bromo: COCC(=O)c1cccc(Br)c1; CO[CH]C(=O)c1cccc(Br)c1 + [H]; 3.656
chloro: COCC(=O)c1cccc(Cl)c1; CO[CH]C(=O)c1cccc(Cl)c1 + [H]; 3.657
formyl: COCC(=O)c1cccc(C=O)c1; CO[CH]C(=O)c1cccc(C=O)c1 + [H]; 3.659
fluoro: COCC(=O)c1cccc(F)c1; CO[CH]C(=O)c1cccc(F)c1 + [H]; 3.663
carbamoyl: COCC(=O)c1cccc(C(N)=O)c1; CO[CH]C(=O)c1cccc(C(N)=O)c1 + [H]; 3.664
acetyl: COCC(=O)c1cccc(C(C)=O)c1; CO[CH]C(=O)c1cccc(C(C)=O)c1 + [H]; 3.674
ethynyl: C#Cc1cccc(C(=O)COC)c1; C#Cc1cccc(C(=O)[CH]OC)c1 + [H]; 3.676
acetamido: COCC(=O)c1cccc(NC(C)=O)c1; CO[CH]C(=O)c1cccc(NC(C)=O)c1 + [H]; 3.678
H: COCC(=O)c1ccccc1; CO[CH]C(=O)c1ccccc1 + [H]; 3.682
vinyl: C=Cc1cccc(C(=O)COC)c1; C=Cc1cccc(C(=O)[CH]OC)c1 + [H]; 3.684
mercapto: COCC(=O)c1cccc(S)c1; CO[CH]C(=O)c1cccc(S)c1 + [H]; 3.685
amino: COCC(=O)c1cccc(N)c1; CO[CH]C(=O)c1cccc(N)c1 + [H]; 3.687
tert-butyl: COCC(=O)c1cccc(C(C)(C)C)c1; CO[CH]C(=O)c1cccc(C(C)(C)C)c1 + [H]; 3.690

**Hydrogenation of the C=C bond with [H][H]**

substituent: molecule; product; reaction enthalpy (eV)
acetoxy: CC(=O)OC1=CC1P(C)C; CC(=O)OC1CC1P(C)C; -2.538
acetyl: CC(=O)C1=CC1P(C)C; CC(=O)C1CC1P(C)C; -2.492
cyano: CP(C)C1C=C1C#N; CP(C)C1CC1C#N; -2.483
H: CP(C)C1C=C1; CP(C)C1CC1; -2.429
isopropyl: CC(C)C1=CC1P(C)C; CC(C)C1CC1P(C)C; -2.300
dimethylphosphino: CP(C)C1=CC1P(C)C; CP(C)C1CC1P(C)C; -2.255